Bonds broken and formed, computed (gas phase, 298.15 K, bond dissociation enthalpies in kJ/mol, from a machine-learned potential, ±1.8 kJ/mol)

CCSCO + N -> NCSCO + C: ΔH 16.7 kJ/mol
  broken: C-C in CCSCO 348.8, N-H in N 448.6
  formed: C-N in NCSCO 342.7, C-H in C 438.0

CCSCOC(C)=O + OO -> CO + CC(=O)OCSCO: ΔH -211.3 kJ/mol
  broken: C-C in CCSCOC(C)=O 345.1, O-O in OO 209.5
  formed: C-O in CO 384.1, C-O in CC(=O)OCSCO 381.8

CCSCS + [H][H] -> C + CSCS: ΔH -50.0 kJ/mol
  broken: C-C in CCSCS 348.5, H-H in [H][H] 435.4
  formed: C-H in C 438.0, C-H in CSCS 395.9